Acidities (computed, gas phase, 298.15 K, ±2 kJ/mol)

Sc1cnc(C2CC2)cn1:

ion formed	atom	deprotonation enthalpy (kJ/mol)
[S-]c1cnc(C2CC2)cn1	S	1398.2

Sc1cnccn1:

ion formed	atom	deprotonation enthalpy (kJ/mol)
[S-]c1cnccn1	S	1392.5